Conformers of N#C[C@](N)(Cc1ccco1)c1cccs1 (calculated, isolated molecules, atoms numbered as in the SMILES, hydrogens last, from a machine-learned potential, ±0.4 kJ/mol)

conformer: shape | relative energy (kJ/mol)
- 1: C2-C3-N4-H16 54°; C2-C3-C5-C6 55°; C3-C5-C6-C7 -106°; C2-C3-C11-C12 23° | 0.0
- 2: C2-C3-N4-H16 60°; C2-C3-C5-C6 -61°; C3-C5-C6-C7 -88°; C2-C3-C11-C12 20° | 3.3
- 3: C2-C3-N4-H16 53°; C2-C3-C5-C6 57°; C3-C5-C6-C7 -97°; C2-C3-C11-C12 -152° | 5.0
- 4: C2-C3-N4-H16 -57°; C2-C3-C5-C6 -65°; C3-C5-C6-C7 81°; C2-C3-C11-C12 -157° | 6.0
- 5: C2-C3-N4-H16 62°; C2-C3-C5-C6 -60°; C3-C5-C6-C7 -92°; C2-C3-C11-C12 -164° | 9.4